Enthalpies of isomers of C6H10O2S, computed (isolated molecules, 298.15 K, ±1.7 kJ/mol):

isomer: enthalpy above the lowest of these (kJ/mol)
- COC(=O)[C@H]1CCSC1: 0.0
- CC(C)CC(=S)C(=O)O: 16.6
- CCCC(=C=O)[S@](C)=O: 179.1
- C=C[C@H](O)OC/C=C/S: 181.7